Bond dissociation enthalpy by substituent (computed, gas phase, 298.15 K, ±0.6 kcal/mol)

substituent: molecule, product, bond dissociation enthalpy (kcal/mol)
tert-butyl: C#CC(NC(=O)c1ccccc1)C(C)(C)C, C#CC(NC(=O)c1cc[c]cc1)C(C)(C)C + [H], 112.9
methoxycarbonyl: C#CC(NC(=O)c1ccccc1)C(=O)OC, C#CC(NC(=O)c1cc[c]cc1)C(=O)OC + [H], 112.9
amino: C#CC(N)NC(=O)c1ccccc1, C#CC(N)NC(=O)c1cc[c]cc1 + [H], 112.9
methylthio: C#CC(NC(=O)c1ccccc1)SC, C#CC(NC(=O)c1cc[c]cc1)SC + [H], 112.9
nitro: C#CC(NC(=O)c1ccccc1)[N+](=O)[O-], C#CC(NC(=O)c1cc[c]cc1)[N+](=O)[O-] + [H], 113.1

methyl: Cc1cccc(C(N)=O)c1, Cc1c[c]cc(C(N)=O)c1 + [H], 112.7
H: NC(=O)c1ccccc1 (carbamoylbenzene), NC(=O)c1c[c]ccc1 + [H], 112.9
chloromethyl: NC(=O)c1cccc(CCl)c1, NC(=O)c1c[c]cc(CCl)c1 + [H], 113.1
acetyl: CC(=O)c1cccc(C(N)=O)c1, CC(=O)c1c[c]cc(C(N)=O)c1 + [H], 113.1
formyl: NC(=O)c1cccc(C=O)c1, NC(=O)c1c[c]cc(C=O)c1 + [H], 113.3